## Conformers (computed, isolated molecules, atoms numbered as in the SMILES, hydrogens last, machine-learned potential, ±0.4 kJ/mol)

### CO[C@@H]1CCc2c(C[C@@H]3CC[C@@H]4CCSC[C@H]4C3)nnnc2C1

conformer: shape | energy above the lowest (kJ/mol)
1: C1-O2-C3-C4 -75°; C6-C7-C8-C9 -108°; C7-C8-C9-C10 -165°; C8 on C9 axial; C13 on C12 equatorial; C16 on C17 equatorial; C11 on C12 equatorial; C18 on C17 equatorial | 0.0
2: C1-O2-C3-C4 55°; C6-C7-C8-C9 107°; C7-C8-C9-C10 -70°; C8 on C9 axial; C13 on C12 equatorial; C16 on C17 equatorial; C11 on C12 equatorial; C18 on C17 equatorial | 10.5
3: C1-O2-C3-C4 -167°; C6-C7-C8-C9 83°; C7-C8-C9-C10 -168° | 20.1
4: C1-O2-C3-C4 -68°; C6-C7-C8-C9 -76°; C7-C8-C9-C10 -55° | 23.1
5: C1-O2-C3-C4 -169°; C6-C7-C8-C9 -171°; C7-C8-C9-C10 -170° | 23.1

### CO[C@@H]1CCc2c(C[C@H]3CC[C@@H]4CCSC[C@H]4C3)nnnc2C1

1: C1-O2-C3-C4 -171°; C6-C7-C8-C9 -109°; C7-C8-C9-C10 63°; C8 on C9 equatorial; C13 on C12 equatorial; C16 on C17 equatorial; C11 on C12 equatorial; C18 on C17 equatorial | 0.0
2: C1-O2-C3-C4 -78°; C6-C7-C8-C9 152°; C7-C8-C9-C10 173°; C8 on C9 equatorial; C13 on C12 equatorial; C16 on C17 equatorial; C11 on C12 equatorial; C18 on C17 equatorial | 3.6
3: C1-O2-C3-C4 -69°; C6-C7-C8-C9 -154°; C7-C8-C9-C10 -74°; C8 on C9 equatorial; C13 on C12 equatorial; C16 on C17 equatorial; C11 on C12 equatorial; C18 on C17 equatorial | 9.0
4: C1-O2-C3-C4 -81°; C6-C7-C8-C9 102°; C7-C8-C9-C10 172°; C8 on C9 equatorial; C13 on C12 equatorial; C16 on C17 equatorial; C11 on C12 equatorial; C18 on C17 equatorial | 10.3
5: C1-O2-C3-C4 -171°; C6-C7-C8-C9 77°; C7-C8-C9-C10 62°; C8 on C9 equatorial; C13 on C12 equatorial; C16 on C17 equatorial; C11 on C12 equatorial; C18 on C17 equatorial | 11.3

### CO[C@@H]1CCc2c(F)n[nH]c2C1

1: C1-O2-C3-C4 -78° | 0.0
2: C1-O2-C3-C4 -168° | 0.8
3: C1-O2-C3-C4 -67° | 0.8
4: C1-O2-C3-C4 -160° | 2.1
5: C1-O2-C3-C4 51° | 9.2

### CO[C@@H]1CCc2c(S)cc(/C=N\O)c(P(C)C)c21

1: C1-O2-C3-C4 -82°; C6-C7-S8-H27 179°; C9-C10-C11-N12 47°; C11-N12-O13-H30 177°; C10-C14-P15-C16 25° | 0.0
2: C1-O2-C3-C4 -68°; C6-C7-S8-H27 -177°; C9-C10-C11-N12 -51°; C11-N12-O13-H30 -176°; C10-C14-P15-C16 -102° | 1.4
3: C1-O2-C3-C4 -76°; C6-C7-S8-H27 176°; C9-C10-C11-N12 49°; C11-N12-O13-H30 176°; C10-C14-P15-C16 108° | 1.6
4: C1-O2-C3-C4 -68°; C6-C7-S8-H27 28°; C9-C10-C11-N12 -54°; C11-N12-O13-H30 -177°; C10-C14-P15-C16 -101° | 3.8
5: C1-O2-C3-C4 -68°; C6-C7-S8-H27 -180°; C9-C10-C11-N12 47°; C11-N12-O13-H30 176°; C10-C14-P15-C16 146° | 5.4

### CO[C@@H]1CCc2c(c(CNC3CCCC3)nc3nn[nH]c23)[C@@H]1CO

1: C1-O2-C3-C4 -178°; C7-C8-C9-N10 81°; C8-C9-N10-C11 63°; C9-N10-C11-C12 178°; C7-C22-C23-O24 102°; hydrogen bond O24-H···N10 1.81 Å | 0.0
2: C1-O2-C3-C4 -178°; C7-C8-C9-N10 79°; C8-C9-N10-C11 67°; C9-N10-C11-C12 -83°; C7-C22-C23-O24 102°; hydrogen bond O24-H···N10 1.81 Å | 0.8
3: C1-O2-C3-C4 -78°; C7-C8-C9-N10 94°; C8-C9-N10-C11 176°; C9-N10-C11-C12 77°; C7-C22-C23-O24 -15°; hydrogen bond O24-H···N10 1.96 Å | 1.7
4: C1-O2-C3-C4 -73°; C7-C8-C9-N10 76°; C8-C9-N10-C11 65°; C9-N10-C11-C12 177°; C7-C22-C23-O24 56°; hydrogen bond O24-H···N10 1.82 Å | 6.2
5: C1-O2-C3-C4 -81°; C7-C8-C9-N10 -69°; C8-C9-N10-C11 -65°; C9-N10-C11-C12 -173°; C7-C22-C23-O24 157°; hydrogen bond O24-H···O2 2.00 Å | 10.1

### CO[C@@H]1CCc2c(c(CNC3CCCC3)nc3nn[nH]c23)[C@H]1CO

1: C1-O2-C3-C4 -160°; C7-C8-C9-N10 72°; C8-C9-N10-C11 178°; C9-N10-C11-C12 73°; C7-C22-C23-O24 -169° | 0.0
2: C1-O2-C3-C4 -71°; C7-C8-C9-N10 67°; C8-C9-N10-C11 67°; C9-N10-C11-C12 57°; C7-C22-C23-O24 -169°; hydrogen bond O24-H···O2 2.03 Å | 0.2
3: C1-O2-C3-C4 -80°; C7-C8-C9-N10 -99°; C8-C9-N10-C11 -62°; C9-N10-C11-C12 -180°; C7-C22-C23-O24 49° | 4.6
4: C1-O2-C3-C4 63°; C7-C8-C9-N10 67°; C8-C9-N10-C11 65°; C9-N10-C11-C12 56°; C7-C22-C23-O24 -58° | 4.7
5: C1-O2-C3-C4 -160°; C7-C8-C9-N10 73°; C8-C9-N10-C11 54°; C9-N10-C11-C12 159°; C7-C22-C23-O24 66° | 7.2